Computed torsional energies (isolated molecules, the rest relaxed at each angle, atoms numbered as in the SMILES, hydrogens last, ±0.1 kcal/mol):

**C#CC[C@@H]1C[C@@H]1c1ccc(C)cc1**

{"c5_c6_c7_c8_angle_degrees": 0, "torsional_energy_kcal_per_mol": 0.3}
{"c5_c6_c7_c8_angle_degrees": 15, "torsional_energy_kcal_per_mol": 0.1}
{"c5_c6_c7_c8_angle_degrees": 30, "torsional_energy_kcal_per_mol": 0.0}
{"c5_c6_c7_c8_angle_degrees": 45, "torsional_energy_kcal_per_mol": 0.3}
{"c5_c6_c7_c8_angle_degrees": 60, "torsional_energy_kcal_per_mol": 1.0}
{"c5_c6_c7_c8_angle_degrees": 75, "torsional_energy_kcal_per_mol": 2.2}
{"c5_c6_c7_c8_angle_degrees": 90, "torsional_energy_kcal_per_mol": 3.6}
{"c5_c6_c7_c8_angle_degrees": 105, "torsional_energy_kcal_per_mol": 4.5}
{"c5_c6_c7_c8_angle_degrees": 120, "torsional_energy_kcal_per_mol": 4.3}
{"c5_c6_c7_c8_angle_degrees": 135, "torsional_energy_kcal_per_mol": 3.1}
{"c5_c6_c7_c8_angle_degrees": 150, "torsional_energy_kcal_per_mol": 1.6}
{"c5_c6_c7_c8_angle_degrees": 165, "torsional_energy_kcal_per_mol": 0.7}
{"c5_c6_c7_c8_angle_degrees": 180, "torsional_energy_kcal_per_mol": 0.3}
{"c5_c6_c7_c8_angle_degrees": 195, "torsional_energy_kcal_per_mol": 0.1}
{"c5_c6_c7_c8_angle_degrees": 210, "torsional_energy_kcal_per_mol": 0.0}
{"c5_c6_c7_c8_angle_degrees": 225, "torsional_energy_kcal_per_mol": 0.3}
{"c5_c6_c7_c8_angle_degrees": 240, "torsional_energy_kcal_per_mol": 1.2}
{"c5_c6_c7_c8_angle_degrees": 255, "torsional_energy_kcal_per_mol": 2.5}
{"c5_c6_c7_c8_angle_degrees": 270, "torsional_energy_kcal_per_mol": 3.8}
{"c5_c6_c7_c8_angle_degrees": 285, "torsional_energy_kcal_per_mol": 4.5}
{"c5_c6_c7_c8_angle_degrees": 300, "torsional_energy_kcal_per_mol": 4.4}
{"c5_c6_c7_c8_angle_degrees": 315, "torsional_energy_kcal_per_mol": 3.4}
{"c5_c6_c7_c8_angle_degrees": 330, "torsional_energy_kcal_per_mol": 1.8}
{"c5_c6_c7_c8_angle_degrees": 345, "torsional_energy_kcal_per_mol": 0.7}

**O=CC[SiH3]**

{"o1_c2_c3_si4_angle_degrees": 0, "torsional_energy_kcal_per_mol": 0.9}
{"o1_c2_c3_si4_angle_degrees": 15, "torsional_energy_kcal_per_mol": 1.0}
{"o1_c2_c3_si4_angle_degrees": 30, "torsional_energy_kcal_per_mol": 1.2}
{"o1_c2_c3_si4_angle_degrees": 45, "torsional_energy_kcal_per_mol": 1.3}
{"o1_c2_c3_si4_angle_degrees": 60, "torsional_energy_kcal_per_mol": 0.9}
{"o1_c2_c3_si4_angle_degrees": 75, "torsional_energy_kcal_per_mol": 0.4}
{"o1_c2_c3_si4_angle_degrees": 90, "torsional_energy_kcal_per_mol": 0.0}
{"o1_c2_c3_si4_angle_degrees": 105, "torsional_energy_kcal_per_mol": 0.0}
{"o1_c2_c3_si4_angle_degrees": 120, "torsional_energy_kcal_per_mol": 0.4}
{"o1_c2_c3_si4_angle_degrees": 135, "torsional_energy_kcal_per_mol": 1.2}
{"o1_c2_c3_si4_angle_degrees": 150, "torsional_energy_kcal_per_mol": 2.2}
{"o1_c2_c3_si4_angle_degrees": 165, "torsional_energy_kcal_per_mol": 3.3}
{"o1_c2_c3_si4_angle_degrees": 180, "torsional_energy_kcal_per_mol": 3.8}
{"o1_c2_c3_si4_angle_degrees": 195, "torsional_energy_kcal_per_mol": 3.3}
{"o1_c2_c3_si4_angle_degrees": 210, "torsional_energy_kcal_per_mol": 2.2}
{"o1_c2_c3_si4_angle_degrees": 225, "torsional_energy_kcal_per_mol": 1.2}
{"o1_c2_c3_si4_angle_degrees": 240, "torsional_energy_kcal_per_mol": 0.4}
{"o1_c2_c3_si4_angle_degrees": 255, "torsional_energy_kcal_per_mol": 0.0}
{"o1_c2_c3_si4_angle_degrees": 270, "torsional_energy_kcal_per_mol": 0.0}
{"o1_c2_c3_si4_angle_degrees": 285, "torsional_energy_kcal_per_mol": 0.4}
{"o1_c2_c3_si4_angle_degrees": 300, "torsional_energy_kcal_per_mol": 0.9}
{"o1_c2_c3_si4_angle_degrees": 315, "torsional_energy_kcal_per_mol": 1.3}
{"o1_c2_c3_si4_angle_degrees": 330, "torsional_energy_kcal_per_mol": 1.2}
{"o1_c2_c3_si4_angle_degrees": 345, "torsional_energy_kcal_per_mol": 1.0}